# Bonds broken and formed (calculated, gas phase, 298.15 K, bond dissociation enthalpies in kcal/mol, ±0.5 kcal/mol)

C=CC1CC1CCl + chlorine (ClCl) → hydrogen chloride (Cl) + C=CC1(Cl)CC1CCl: ΔH -28.1 kcal/mol
  broken: H-C in C=CC1CC1CCl 95.2, Cl-Cl in chlorine (ClCl) 57.8
  formed: H-Cl in hydrogen chloride (Cl) 103.0, C-Cl in C=CC1(Cl)CC1CCl 78.1